Calculated bond dissociation enthalpy by substituent (isolated molecules, 298.15 K, ±0.02 eV)

substituent: molecule | product | bond dissociation enthalpy (eV)
H: NC(=S)NCO | [NH2] + OCN[C]=S | 4.114
4-nitrophenyl: O=[N+]([O-])c1ccc(NC(=S)NCO)cc1 | [NH]c1ccc([N+](=O)[O-])cc1 + OCN[C]=S | 3.444
dimethylphosphino: CP(C)NC(=S)NCO | CP(C)[NH] + OCN[C]=S | 3.653
chloro: OCNC(=S)NCl | OCN[C]=S + [NH]Cl | 3.466
methylsulfinyl: CS(=O)NC(=S)NCO | CS([NH])=O + OCN[C]=S | 3.451
2-thienyl: OCNC(=S)Nc1cccs1 | OCN[C]=S + [NH]c1cccs1 | 3.133
fluoro: OCNC(=S)NF | OCN[C]=S + [NH]F | 3.427
4-(trifluoromethyl)phenyl: OCNC(=S)Nc1ccc(C(F)(F)F)cc1 | OCN[C]=S + [NH]c1ccc(C(F)(F)F)cc1 | 3.463

nitro: O=C(O)c1cccc(NC[N+](=O)[O-])c1 | O=C(O)c1cccc([N]C[N+](=O)[O-])c1 + [H] | 4.064
methyl: CCNc1cccc(C(=O)O)c1 | CC[N]c1cccc(C(=O)O)c1 + [H] | 3.881
acetyl: CC(=O)CNc1cccc(C(=O)O)c1 | CC(=O)C[N]c1cccc(C(=O)O)c1 + [H] | 3.998
methylsulfonyl: CS(=O)(=O)CNc1cccc(C(=O)O)c1 | CS(=O)(=O)C[N]c1cccc(C(=O)O)c1 + [H] | 3.902
acetoxy: CC(=O)OCNc1cccc(C(=O)O)c1 | CC(=O)OC[N]c1cccc(C(=O)O)c1 + [H] | 4.061
phenyl: O=C(O)c1cccc(NCc2ccccc2)c1 | O=C(O)c1cccc([N]Cc2ccccc2)c1 + [H] | 3.925
carboxy: O=C(O)CNc1cccc(C(=O)O)c1 | O=C(O)C[N]c1cccc(C(=O)O)c1 + [H] | 3.874
tert-butyl: CC(C)(C)CNc1cccc(C(=O)O)c1 | CC(C)(C)C[N]c1cccc(C(=O)O)c1 + [H] | 3.817
isopropyl: CC(C)CNc1cccc(C(=O)O)c1 | CC(C)C[N]c1cccc(C(=O)O)c1 + [H] | 3.850
methylthio: CSCNc1cccc(C(=O)O)c1 | CSC[N]c1cccc(C(=O)O)c1 + [H] | 3.894
dimethylamino: CN(C)CNc1cccc(C(=O)O)c1 | CN(C)C[N]c1cccc(C(=O)O)c1 + [H] | 3.906
ethynyl: C#CCNc1cccc(C(=O)O)c1 | C#CC[N]c1cccc(C(=O)O)c1 + [H] | 3.912

trifluoromethoxy: O=C(COC(F)(F)F)CC(O)CCl | O=C([CH]C(O)CCl)COC(F)(F)F + [H] | 4.067
trimethylsilyl: C[Si](C)(C)CC(=O)CC(O)CCl | C[Si](C)(C)CC(=O)[CH]C(O)CCl + [H] | 4.113
trifluoromethyl: O=C(CC(O)CCl)CC(F)(F)F | O=C([CH]C(O)CCl)CC(F)(F)F + [H] | 4.063
nitro: O=C(CC(O)CCl)C[N+](=O)[O-] | O=C([CH]C(O)CCl)C[N+](=O)[O-] + [H] | 4.060
benzyl: O=C(CCc1ccccc1)CC(O)CCl | O=C([CH]C(O)CCl)CCc1ccccc1 + [H] | 4.101
2-furyl: O=C(Cc1ccco1)CC(O)CCl | O=C([CH]C(O)CCl)Cc1ccco1 + [H] | 4.084
H: CC(=O)CC(O)CCl | CC(=O)[CH]C(O)CCl + [H] | 4.103